Geometry and vibrations, computed (gas phase, Å, at the energy minimum)

C[Si](C)(C)/N=C\C=C/Br, C6H12BrNSi:

Frequencies (harmonic, cm-1): 27, 35, 94, 120, 146, 160, 170, 175, 207, 235, 244, 249, 336, 420, 444, 574, 625, 659, 677, 689, 708, 726, 737, 769, 782, 862, 868, 882, 957, 973, 1078, 1217, 1285, 1289, 1294, 1339, 1425, 1456, 1461, 1463, 1467, 1474, 1480, 1624, 1706, 3020, 3031, 3031, 3060, 3099, 3109, 3112, 3113, 3123, 3124, 3194, 3226
Zero-point energy: 435.8 kJ/mol
Entropy at 298.15 K (vibrations below 60 cm^-1 counted as 60): 476.2 J/(mol K)
Rotational constants (GHz): 2.548, 0.296, 0.290

21
C[Si](C)(C)/N=C\C=C/Br C6H12BrNSi
H 1.377 -2.216 -1.127
H -0.123 3.851 -2.035
H -1.203 -0.337 2.548
H 1.607 -2.887 0.488
H -2.192 0.695 -1.876
Br -2.240 3.163 -3.170
C -0.488 1.895 -1.293
C 0.876 -2.433 -0.183
H 2.251 -0.152 1.632
C -0.754 2.976 -2.031
H 2.138 0.548 0.022
H 0.091 -3.162 -0.380
N -1.064 -0.365 -0.556
H -1.524 -1.979 1.991
C 1.563 0.309 0.918
H 0.405 1.931 -0.684
H 1.211 1.241 1.363
H -0.053 -1.626 2.906
C -1.301 0.674 -1.244
C -0.739 -1.241 2.150
Si 0.162 -0.884 0.561

C[Si](C)(C)/N=C\C=C\Br, C6H12BrNSi:

Frequencies (harmonic, cm-1): 25, 55, 103, 123, 144, 145, 153, 171, 196, 202, 218, 241, 261, 323, 435, 562, 598, 676, 696, 696, 705, 761, 771, 791, 801, 865, 866, 880, 963, 972, 1115, 1217, 1290, 1290, 1296, 1309, 1418, 1455, 1459, 1460, 1468, 1469, 1477, 1628, 1695, 3011, 3028, 3029, 3030, 3109, 3110, 3115, 3116, 3117, 3118, 3197, 3206
Zero-point energy: 434.4 kJ/mol
Entropy at 298.15 K (vibrations below 60 cm^-1 counted as 60): 483.1 J/(mol K)
Rotational constants (GHz): 2.365, 0.303, 0.294

21
C[Si](C)(C)/N=C\C=C\Br C6H12BrNSi
C 2.286 -1.398 1.039
H 2.117 1.313 -0.793
C -2.767 0.639 -2.160
N 0.115 -1.112 -0.839
C -0.892 -0.768 -1.530
H 2.039 1.800 0.899
C -0.374 -0.240 1.956
H 0.651 2.057 -0.156
H -0.784 -1.226 2.174
H -1.199 -1.401 -2.370
C -1.737 0.420 -1.342
Br -3.902 2.120 -2.009
H -1.208 0.429 1.742
C 1.463 1.368 0.078
Si 0.848 -0.332 0.546
H -1.512 1.107 -0.537
H 3.002 -1.482 0.221
H 2.806 -0.987 1.906
H -3.023 -0.023 -2.975
H 1.951 -2.405 1.290
H 0.119 0.123 2.860

C[Si](C)(C)/N=C/C=C/C1CC1, C9H17NSi:

Frequencies (harmonic, cm-1): 28, 59, 61, 82, 142, 147, 161, 169, 170, 181, 203, 206, 229, 290, 297, 334, 438, 448, 497, 626, 673, 692, 705, 761, 773, 774, 794, 827, 838, 864, 864, 875, 902, 924, 978, 984, 1006, 1052, 1078, 1132, 1146, 1205, 1205, 1221, 1272, 1284, 1287, 1292, 1317, 1377, 1423, 1456, 1460, 1460, 1468, 1469, 1474, 1478, 1513, 1681, 1699, 2950, 3024, 3030, 3031, 3107, 3107, 3112, 3114, 3120, 3120, 3121, 3147, 3151, 3176, 3179, 3234, 3248
Zero-point energy: 624.6 kJ/mol
Entropy at 298.15 K (vibrations below 60 cm^-1 counted as 60): 511.5 J/(mol K)
Rotational constants (GHz): 2.530, 0.285, 0.285

28
C[Si](C)(C)/N=C/C=C/C1CC1 C9H17NSi
C -1.349 4.668 0.496
C -0.581 3.715 -0.391
Si 0.355 -2.708 -0.202
C -0.331 2.353 0.087
H 1.802 -3.306 -2.108
H -0.738 3.814 -1.456
C -0.278 1.260 -0.687
N 0.043 -1.114 -0.836
H 2.758 -2.678 -0.768
H 2.151 -4.334 -0.714
C 0.119 4.866 0.296
H -0.943 -4.808 -0.370
H -0.178 2.239 1.158
C 0.574 -2.706 1.656
H -1.683 4.287 1.449
C -1.099 -3.771 -0.672
C 1.911 -3.316 -1.023
H 0.788 -3.715 2.014
H -0.423 1.315 -1.759
H -2.028 5.355 0.014
H 1.403 -2.066 1.963
H 0.779 4.619 1.114
H -2.013 -3.415 -0.196
H 0.116 -0.070 0.968
H -1.254 -3.751 -1.751
H -0.326 -2.359 2.168
C -0.020 -0.060 -0.125
H 0.445 5.686 -0.325